Reaction energies (computed, gas phase, 298.15 K, ±0.03 eV)

reaction                                                             ΔH (eV)
CSC1CC(=O)N(Cc2ccccc2)C1 + ClCl → CSC1CC(=O)N(Cc2cccc(Cl)c2)C1 + Cl  -1.273
CSC1CC(=O)N(Cc2ccccc2)C1 + ClCl → CSC1CC(=O)N(Cc2ccccc2Cl)C1 + Cl    -1.283
CSC1CC(=O)N(F)C1 + ClCl → CSC1CN(F)C(=O)C1Cl + Cl                    -1.101
CSC1CC(=O)N(F)C1 + OO → CS(=O)C1CC(=O)N(F)C1 + O                     -2.271
CSC1CC(=O)N(N(C)C)C1 + ClCl → CSC1(Cl)CC(=O)N(N(C)C)C1 + Cl          -1.296
CSC1CC(=O)N(N(C)C)C1 + ClCl → CN(C)N1CC(SCCl)CC1=O + Cl              -1.181
CSC1CC(=O)N(NC(C)=O)C1 + C → CC + CSC1CC(=O)N(NC=O)C1                0.436
CSC1CC(=O)N(NC(C)=O)C1 + OO → CC(=O)NN1CC(S(C)=O)CC1=O + O           -2.283
CSC1CC(=O)N(O)C1 + OO → CS(=O)C1CC(=O)N(O)C1 + O                     -2.274
CSC1CC(=O)N(O)C1 + ClCl → CSC1CN(O)C(=O)C1Cl + Cl                    -1.128
CSC1CC(=O)N(OC(C)=O)C1 + C → CC + CSC1CC(=O)N(OC=O)C1                0.516
CSC1CC(=O)N(OC(C)=O)C1 + OO → CC(=O)ON1CC(S(C)=O)CC1=O + O           -2.261